Computed deprotonation enthalpies (gas phase, 298.15 K, machine-learned potential, ±2 kJ/mol):

COC(=O)c1ccc2c(C)c[nH]c2c1:

| ion formed | atom | deprotonation enthalpy (kJ/mol) |
| --- | --- | --- |
| COC(=O)c1ccc2c(C)c[n-]c2c1 | N | 1436 |

NCNC(=O)NCC1CC1:

| ion formed | atom | deprotonation enthalpy (kJ/mol) |
| --- | --- | --- |
| NCNC(=O)[N-]CC1CC1 | N | 1494 |
| NC[N-]C(=O)NCC1CC1 | N | 1495 |
| [NH-]CNC(=O)NCC1CC1 | N | 1562 |

O=C1CC(CO)CN1[N+](=O)[O-]:

| ion formed | atom | deprotonation enthalpy (kJ/mol) |
| --- | --- | --- |
| O=C1[CH-]C(CO)CN1[N+](=O)[O-] | C | 1447 |
| O=C1CC(C[O-])CN1[N+](=O)[O-] | O | 1482 |

CC(C)c1cncc(CO)c1:

| ion formed | atom | deprotonation enthalpy (kJ/mol) |
| --- | --- | --- |
| CC(C)c1cncc(C[O-])c1 | O | 1525 |

CC(=O)Oc1cccc(CO)n1:

| ion formed | atom | deprotonation enthalpy (kJ/mol) |
| --- | --- | --- |
| [CH2-]C(=O)Oc1cccc(CO)n1 | C | 1486 |
| CC(=O)Oc1cccc(C[O-])n1 | O | 1524 |

CN(C)C=C=Cc1ccc(N)cc1:

| ion formed | atom | deprotonation enthalpy (kJ/mol) |
| --- | --- | --- |
| CN(C)C=C=Cc1ccc([NH-])cc1 | N | 1509 |

C=Cc1cccc(C(=O)NCO)c1:

| ion formed | atom | deprotonation enthalpy (kJ/mol) |
| --- | --- | --- |
| C=Cc1cccc(C(=O)[N-]CO)c1 | N | 1445 |
| C=Cc1cccc(C(=O)NC[O-])c1 | O | 1494 |

C=CC=NCN:

| ion formed | atom | deprotonation enthalpy (kJ/mol) |
| --- | --- | --- |
| C=CC=NC[NH-] | N | 1634 |

N#Cc1ccc(CC(O)=CC2CC2)cc1:

| ion formed | atom | deprotonation enthalpy (kJ/mol) |
| --- | --- | --- |
| N#Cc1ccc(CC([O-])=CC2CC2)cc1 | O | 1438 |

CC(=O)C1CC(=O)N(C(C)(C)C)C1:

| ion formed | atom | deprotonation enthalpy (kJ/mol) |
| --- | --- | --- |
| [CH2-]C(=O)C1CC(=O)N(C(C)(C)C)C1 | C | 1490 |
| CC(=O)[C-]1CC(=O)N(C(C)(C)C)C1 | C | 1493 |
| CC(=O)C1[CH-]C(=O)N(C(C)(C)C)C1 | C | 1523 |